Bond dissociation enthalpy by substituent (computed, isolated molecules, 298.15 K, ±0.4 kcal/mol):

substituent	molecule	product	bond dissociation enthalpy (kcal/mol)
dimethylamino	COCSCN(C)C	[CH2]OC + CN(C)C[S]	71.0
amino	COCSCN	[CH2]OC + NC[S]	71.2
methyl	CCSCOC	CC[S] + [CH2]OC	71.5
isopropyl	COCSCC(C)C	[CH2]OC + CC(C)C[S]	71.6
aminomethyl	COCSCCN	[CH2]OC + NCC[S]	71.6
fluoro	COCSCF	[CH2]OC + FC[S]	72.1
carbamoyl	COCSCC(N)=O	[CH2]OC + NC(=O)C[S]	72.3
methoxy	COCSCOC	[CH2]OC + COC[S]	72.4
benzyl	COCSCCc1ccccc1	[CH2]OC + [S]CCc1ccccc1	72.4
cyclopropyl	COCSCC1CC1	[CH2]OC + [S]CC1CC1	72.4
formyl	COCSCC=O	[CH2]OC + O=CC[S]	72.9
carboxy	COCSCC(=O)O	[CH2]OC + O=C(O)C[S]	73.0
trifluoromethyl	COCSCC(F)(F)F	[CH2]OC + FC(F)(F)C[S]	73.1
acetyl	COCSCC(C)=O	[CH2]OC + CC(=O)C[S]	73.1
methoxycarbonyl	COCSCC(=O)OC	[CH2]OC + COC(=O)C[S]	73.3
methylsulfonyl	COCSCS(C)(=O)=O	[CH2]OC + CS(=O)(=O)C[S]	73.3
hydroxymethyl	COCSCCO	[CH2]OC + OCC[S]	73.5
chloro	COCSCCl	[CH2]OC + [S]CCl	73.5
acetamido	COCSCNC(C)=O	[CH2]OC + CC(=O)NC[S]	73.7
phenyl	COCSCc1ccccc1	[CH2]OC + [S]Cc1ccccc1	73.9